## Electron affinities of radicals, calculated (gas phase, 298.15 K, machine-learned potential, ±0.6 kcal/mol)

radical: anion; electron affinity (kcal/mol)
CC(C)(C)C12CCOC1NCNC2C[NH]: CC(C)(C)C12CCOC1NCNC2C[NH-]; 26.4
CC(C)(C)C12CCOC1NC[N]C2CN: CC(C)(C)C12CCOC1NC[N-]C2CN; 30.3
CC(=O)N[CH]C(=O)N(C)CNC(C)=O: CC(=O)N[CH-]C(=O)N(C)CNC(C)=O; 43.3
O=C(O)[C]1CCN(Cl)CC1: O=C(O)[C-]1CCN(Cl)CC1; 44.2
CN=C(C#N)Cc1ccc([NH])cc1: CN=C(C#N)Cc1ccc([NH-])cc1; 44.2
CC(F)C[CH]C(=O)O: CC(F)C[CH-]C(=O)O; 46.2
CC(=O)OCOC(=O)[CH]Cc1ccccc1: CC(=O)OCOC(=O)[CH-]Cc1ccccc1; 50.0
C=C(C)[CH]C(=O)OO: C=C(C)[CH-]C(=O)OO; 50.3
[CH2]C(=O)NCN(C)C(=O)CNC(C)=O: [CH2-]C(=O)NCN(C)C(=O)CNC(C)=O; 50.3
[CH2]C(=O)OCOC(=O)CCc1ccccc1: [CH2-]C(=O)OCOC(=O)CCc1ccccc1; 52.2
[CH2]C(=O)NCC(=O)N(C)CNC(C)=O: [CH2-]C(=O)NCC(=O)N(C)CNC(C)=O; 54.1
C=C(C)CC(=O)O[O]: C=C(C)CC(=O)O[O-]; 58.2
COC(=O)C(=O)C(=O)[CH]F: COC(=O)C(=O)C(=O)[CH-]F; 62.8
[NH]c1ccc(C(F)(F)F)nn1: [NH-]c1ccc(C(F)(F)F)nn1; 67.5
[O]B(O)C1CCNC1: [O-]B(O)C1CCNC1; 70.8
CC(=O)[N]CN(C)C(=O)CNC(C)=O: CC(=O)[N-]CN(C)C(=O)CNC(C)=O; 78.2
CC(=O)[N]CC(=O)N(C)CNC(C)=O: CC(=O)[N-]CC(=O)N(C)CNC(C)=O; 78.6
CC(F)CCC([O])=O: CC(F)CCC(=O)[O-]; 82.0
[O]C(=O)C1CCN(Cl)CC1: O=C([O-])C1CCN(Cl)CC1; 85.7